Electron affinities of radicals (calculated, gas phase, 298.15 K, ±3 kJ/mol)

radical,anion,electron affinity (kJ/mol)
[CH2]C(=O)c1nc2ccc(C(=O)O)cc2[nH]1,[CH2-]C(=O)c1nc2ccc(C(=O)O)cc2[nH]1,261.1
CC(=O)c1nc2ccc(C([O])=O)cc2[nH]1,CC(=O)c1nc2ccc(C(=O)[O-])cc2[nH]1,367.7
CC(=O)C1=Nc2ccc(C(=O)O)cc2[N]1,CC(=O)c1nc2ccc(C(=O)O)cc2[n-]1,380.1
O=C1[N]C(=O)C(c2ccncc2)C1CO,O=C1[N-]C(=O)C(c2ccncc2)C1CO,448.2
O=C1NC(=O)C(CO)[C]1c1ccncc1,O=C1NC(=O)C(CO)[C-]1c1ccncc1,287.0
O=C1NC(=O)C(c2ccncc2)[C]1CO,O=C1NC(=O)C(c2ccncc2)[C-]1CO,260.5
[O]CC1C(=O)NC(=O)C1c1ccncc1,O=C1NC(=O)C(c2ccncc2)C1C[O-],287.6